## Heats of reaction, calculated (isolated molecules, 298.15 K, from a machine-learned potential, ±0.02 eV)

reaction: type; heat of reaction (eV)
- NC1C=CC=C1 + water (O) = NC1C=CC(O)C1: addition of water to the C=C bond; -0.413
- C#CCC(C#C)N=O + hydrogen ([H][H]) = C#CCC(C=C)N=O: hydrogenation of the C#C bond to C=C; -1.856
- CCc1cnc(N)nc1 + chlorine (ClCl) = CCc1cnc(N)nc1Cl + hydrogen chloride (Cl): chlorination of the aromatic ring; -1.392
- c1ncc2conc2n1 + chlorine (ClCl) = Clc1ncc2conc2n1 + hydrogen chloride (Cl): chlorination of the aromatic ring; -1.265
- Brc1cocc1Br + hydrogen chloride (Cl) = Clc1cocc1Br + hydrogen bromide (Br): exchange of bromine for chlorine; 0.069
- CC(O)(O)C1CCC1 + chlorine (ClCl) = CC(O)(O)C1CC(Cl)C1 + hydrogen chloride (Cl): chlorination of a saturated carbon; -1.392
- C#CCCPC#C + methane (C) = acetylene (C#C) + C#CPCCC: exchange of groups with methane; 0.303